Calculated conformers of N#CC[C@H]1C(=O)NC(=O)[C@H]1B(O)O (gas phase, atoms numbered as in the SMILES, hydrogens last, machine-learned potential, ±0.004 eV)

conformer: shape | ΔE (eV)
1: C2-C3-C4-C5 -66°; C8-C10-B11-O12 -25°; C10-B11-O12-H19 6°; C10-B11-O13-H20 178°; hydrogen bond O12-H···O9 1.96 Å | 0.000
2: C2-C3-C4-C5 71°; C8-C10-B11-O12 -30°; C10-B11-O12-H19 4°; C10-B11-O13-H20 176°; hydrogen bond O12-H···O9 1.95 Å | 0.188
3: C2-C3-C4-C5 179°; C8-C10-B11-O12 -152°; C10-B11-O12-H19 -4°; C10-B11-O13-H20 179° | 0.197
4: C2-C3-C4-C5 -65°; C8-C10-B11-O12 168°; C10-B11-O12-H19 4°; C10-B11-O13-H20 3°; hydrogen bond O13-H···O9 1.97 Å | 0.289
5: C2-C3-C4-C5 -63°; C8-C10-B11-O12 12°; C10-B11-O12-H19 173°; C10-B11-O13-H20 -175° | 0.327